Heats of reaction (calculated, isolated molecules, 298.15 K, ±2 to 5 kJ/mol):

{"reaction": "Cc1cc(C(=O)c2cc(F)oc2Br)c(N)c(O)c1F + O[N+](=O)[O-] → Cc1cc(C(=O)c2c(Br)oc(F)c2[N+](=O)[O-])c(N)c(O)c1F + O", "type": "nitration of the aromatic ring with nitric acid", "heat_of_reaction_kj_per_mol": -86.9}
{"reaction": "Nc1ccc(Cl)o1 + ClCl → Nc1cc(Cl)c(Cl)o1 + Cl", "type": "chlorination of the aromatic ring", "heat_of_reaction_kj_per_mol": -108.6}
{"reaction": "O=CCC(=O)NCC(=O)O + ClCl → O=CC(Cl)C(=O)NCC(=O)O + Cl", "type": "chlorination of a saturated carbon", "heat_of_reaction_kj_per_mol": -103.8}
{"reaction": "CC(=O)OC1=CC(=O)C=CC1=O + BrBr → CC(=O)OC1(Br)C(=O)C=CC(=O)C1Br", "type": "addition of bromine to the C=C bond", "heat_of_reaction_kj_per_mol": -66.4}
{"reaction": "CCOC12CCCC1(F)CCC2 + C → CC + COC12CCCC1(F)CCC2", "type": "exchange of groups with methane", "heat_of_reaction_kj_per_mol": 26.1}
{"reaction": "C=CCCCC[N+](=O)[O-] + Cl → O=[N+]([O-])CCCCCCCl", "type": "addition of hydrogen chloride to the C=C bond", "heat_of_reaction_kj_per_mol": -60.8}
{"reaction": "C#Cc1cc2ccc(Br)cc2o1 + ClCl → C#Cc1cc2ccc(Br)c(Cl)c2o1 + Cl", "type": "chlorination of the aromatic ring", "heat_of_reaction_kj_per_mol": -107.0}
{"reaction": "CN(C)c1ccc2ccc(C3CC3)cc2n1 + O[N+](=O)[O-] → CN(C)c1ccc2ccc(C3CC3)c([N+](=O)[O-])c2n1 + O", "type": "nitration of the aromatic ring with nitric acid", "heat_of_reaction_kj_per_mol": -111.1}
{"reaction": "CS(=O)COCOCC(N)=O + ClCl → NC(=O)COCOCS(=O)CCl + Cl", "type": "chlorination of a saturated carbon", "heat_of_reaction_kj_per_mol": -104.9}
{"reaction": "CC(=O)Oc1cc(N)on1 + O → CC(=O)O + Nc1cc(O)no1", "type": "hydrolysis of the C(=O)-O bond", "heat_of_reaction_kj_per_mol": -23.0}
{"reaction": "CN=C(Cc1ccc(Cl)cc1)c1ccco1 + ClCl → CN=C(Cc1ccc(Cl)c(Cl)c1)c1ccco1 + Cl", "type": "chlorination of the aromatic ring", "heat_of_reaction_kj_per_mol": -115.5}